# Bonds broken and formed, computed (gas phase, 298.15 K, bond dissociation enthalpies in kJ/mol, ±2 kJ/mol)

C#CCCC(O)C(O)O + ammonia, N -> NCCC(O)C(O)O + acetylene, C#C; broken C-C in C#CCCC(O)C(O)O 524.2, N-H in ammonia, N 448.6; formed C-N in NCCC(O)C(O)O 367.3, C-H in acetylene, C#C 557.2; ΔH 972.8 - 924.5 = 48.3 kJ/mol

CSCNS(=O)(=O)CC#N + ammonia, N -> N#CN + CSCNS(C)(=O)=O; broken C-C in CSCNS(=O)(=O)CC#N 497.9, N-H in ammonia, N 448.6; formed C-N in N#CN 489.3, C-H in CSCNS(C)(=O)=O 434.2; ΔH 946.5 - 923.5 = 23.0 kJ/mol